**Dissociation curves (computed, gas phase, molecules kept rigid in the shapes that they have in contact, zero with the same shapes far apart, machine-learned potential, ±0.4 kJ/mol)**

**CO[C@@H](C)F and aniline, Nc1ccccc1, O···H**

distance (Å)  interaction energy (kJ/mol)
1.68          -8.3
1.88          -20.3
2.08          -22.8
2.28          -21.5
2.48          -18.7
2.78          -14.3
3.08          -10.7
3.58          -6.5
4.08          -4.0
5.08          -1.7
6.08          -0.8
8.08          -0.3

**NC(=S)CCO and N-methylacetamide, CNC(C)=O, H···O**

distance (Å)  interaction energy (kJ/mol)
1.45          -20.4
1.65          -42.9
1.85          -47.8
2.05          -45.1
2.25          -39.7
2.55          -31.0
2.85          -23.6
3.35          -15.0
3.85          -9.8
4.85          -4.6
5.85          -2.5
7.85          -1.0

**CC(=O)NCN and ethane, CC, O···C**

distance (Å)  interaction energy (kJ/mol)
3.00          -2.5
3.20          -7.2
3.40          -8.2
3.60          -7.7
3.80          -6.6
4.10          -4.9
4.40          -3.5
4.90          -2.0
5.40          -1.2
6.40          -0.4
7.40          -0.2
9.40          -0.1